Calculated positions (Å), relaxed molecules. Atoms in the order of the SMILES, hydrogens last

19
C7H7NO4
N 0.95 2.08 1.74
C 0.15 1.29 1.45
C -0.79 0.27 1.01
C -1.02 -0.74 2.15
O -1.75 -0.61 3.09
O -0.26 -1.83 1.94
C 0.54 -1.67 0.75
C -0.19 -0.63 -0.09
C 0.70 0.05 -1.11
C -0.06 1.05 -1.94
O -1.22 1.34 -1.80
O 0.72 1.60 -2.88
H -1.73 0.74 0.73
H 1.53 -1.32 1.05
H 0.62 -2.64 0.27
H -1.03 -1.10 -0.59
H 1.52 0.57 -0.63
H 1.14 -0.68 -1.78
H 0.18 2.24 -3.36

Bonds of each atom but hydrogen, with their lengths:
N1: C2 1.16
C2: N1 1.16, C3 1.46
C3: C2 1.46, C4 1.54, C8 1.54, H13 1.09
C4: C3 1.54, O5 1.20, O6 1.35
O5: C4 1.20
O6: C4 1.35, C7 1.44
C7: O6 1.44, C8 1.52, H14 1.09, H15 1.09
C8: C3 1.54, C7 1.52, C9 1.51, H16 1.08
C9: C8 1.51, C10 1.51, H17 1.08, H18 1.08
C10: C9 1.51, O11 1.20, O12 1.34
O11: C10 1.20
O12: C10 1.34, H19 0.97

Double bonds: C4=O5, C10=O11
Triple bond: N1#C2

SMILES: N#C[C@@H]1C(=O)OC[C@@H]1CC(=O)O

17
C6H7BrF2S
C -1.37 -0.18 -1.74
C -0.56 -0.90 -0.96
C 0.72 -0.38 -0.40
S 0.63 -0.23 1.42
C -0.71 0.89 1.55
C -0.63 1.93 2.38
Br -2.10 3.06 2.70
C 1.87 -1.33 -0.70
F 2.01 -1.46 -2.04
F 3.03 -0.84 -0.22
H -2.29 -0.60 -2.11
H -1.12 0.83 -2.02
H -0.82 -1.92 -0.68
H 0.98 0.59 -0.83
H -1.61 0.67 0.99
H 0.26 2.19 2.94
H 1.72 -2.33 -0.27

Bonds of each atom but hydrogen, with their lengths:
C1: C2 1.34, H11 1.08, H12 1.08
C2: C1 1.34, C3 1.49, H13 1.09
C3: C2 1.49, S4 1.83, C8 1.52, H14 1.09
S4: C3 1.83, C5 1.75
C5: S4 1.75, C6 1.33, H15 1.08
C6: C5 1.33, Br7 1.88, H16 1.08
Br7: C6 1.88
C8: C3 1.52, F9 1.35, F10 1.35, H17 1.10
F9: C8 1.35
F10: C8 1.35

Double bonds: C1=C2, C5=C6

SMILES: C=C[C@@H](S/C=C/Br)C(F)F